Computed bond dissociation enthalpies of C[Si](C)(C)CCOS(C)(=O)=O (isolated molecules, 298.15 K, ±2 kJ/mol):

bond: radicals formed, bond dissociation enthalpy (kJ/mol)
C-H: [CH2]S(=O)(=O)OCC[Si](C)(C)C + [H], 436
C-H: [CH2][Si](C)(C)CCOS(C)(=O)=O + [H], 425
C-H: C[Si](C)(C)[CH]COS(C)(=O)=O + [H], 415
C-H: C[Si](C)(C)C[CH]OS(C)(=O)=O + [H], 403
C-Si: [CH3] + C[Si](C)CCOS(C)(=O)=O, 391
C-Si: C[Si](C)C + [CH2]COS(C)(=O)=O, 386
C-C: [CH2][Si](C)(C)C + [CH2]OS(C)(=O)=O, 372
C-O: [CH2]C[Si](C)(C)C + CS([O])(=O)=O, 363
O-S: C[Si](C)(C)CC[O] + C[S](=O)=O, 346
C-S: C[Si](C)(C)CCO[S](=O)=O + [CH3], 326